# Calculated enthalpies of homolysis of O=Cc1cnco1 (gas phase, 298.15 K, ±0.4 kcal/mol)

| bond | radicals formed | enthalpy of homolysis (kcal/mol) |
| --- | --- | --- |
| C-C | formyl radical, [CH]=O + [c]1cnco1 | 106.0 |
| C-H | O=[C]c1cnco1 + hydrogen atom, [H] | 91.0 |
| C-H | O=Cc1[c]nco1 + hydrogen atom, [H] | 119.1 |
| C-H | O=Cc1cn[c]o1 + hydrogen atom, [H] | 119.4 |